## Reaction enthalpies from bond strengths (computed, isolated molecules, 298.15 K, bond dissociation enthalpies in kcal/mol, machine-learned potential, ±0.5 kcal/mol)

NCCCCCBr + methane, C → CCCBr + CCCN; broken C-C in NCCCCCBr 86.9, C-H in methane, C 104.7; formed C-C in CCCBr 87.8, C-H in CCCN 101.4; ΔH 191.6 - 189.2 = 2.4 kcal/mol